Computed enthalpies of homolysis of C=CC=NC(C)=O (isolated molecules, 298.15 K, ±0.4 kcal/mol):

bond,radicals formed,enthalpy of homolysis (kcal/mol)
C-C,C=CC=N[C]=O + methyl radical ([CH3]),64.4
C-N,C=CC=[N] + acetyl radical (C[C]=O),77.8
C-H,[CH2]C(=O)N=CC=C + hydrogen atom ([H]),96.8
C-H,C=C[C]=NC(C)=O + hydrogen atom ([H]),98.4
C-C,vinyl radical ([CH]=C) + [CH]=NC(C)=O,105.9
C-H,C=[C]C=NC(C)=O + hydrogen atom ([H]),106.1
C-H,[CH]=CC=NC(C)=O + hydrogen atom ([H]),112.6